Enthalpies of isomers, computed (gas phase, 298.15 K)

**C7H10O2 (±0.8 kJ/mol)**

isomer	relative enthalpy (kJ/mol)
CC(=O)[C@H]1C[C@H]1[C@H]1CO1	10.8
CC(=O)[C@H]1C[C@H]1[C@@H]1CO1	7.4
CC(=O)[C@H]1C[C@@H]1[C@H]1CO1	1.2
CC(=O)[C@H]1C[C@@H]1[C@@H]1CO1	0.0

**C17H25ClN4OS (±4 kJ/mol)**

isomer	relative enthalpy (kJ/mol)
CC(C)Oc1cccc(N(c2cnns2)[C@H](Cl)C(C)(C)N(C)C)c1	196.5
ONc1ccc(SC[C@]23C[C@H](Cl)CN[C@H]2C[C@@H]2CNCC[C@H]23)cn1	180.0
O=C(N[C@]1(Cl)CCCCS1)[C@@H]1CC[C@H]2CCCc3[nH]nnc3C[C@H]21	0.0

**C7H12S (±0.8 kJ/mol)**

isomer	relative enthalpy (kJ/mol)
C1CC[C@H]2C[C@@H]2SC1	40.9
C1CC[C@H]2C[C@H]2SC1	0.0

**C8H8ClNO (±0.9 kJ/mol)**

isomer	relative enthalpy (kJ/mol)
O[C@H](Cl)/C=C\c1ccncc1	6.1
O[C@H](Cl)/C=C/c1ccncc1	0.0

**C8H7NO2S (±2 kJ/mol)**

isomer	relative enthalpy (kJ/mol)
CSc1cc(-c2ccco2)no1	143.9
OCc1cc(-c2cccs2)no1	103.4
OCc1cc(-c2cccs2)on1	97.7
CS(=O)(=O)c1ccccc1C#N	0.0

**C15H25N3O4S (±1.4 kJ/mol)**

isomer	relative enthalpy (kJ/mol)
CCO[C@H]1CC[C@H]2CNC[C@@H](S(=O)(=O)c3cn[nH]c3)[C@@H]2[C@H](O)C1	14.5
CCO[C@H]1CC[C@@H]2CNC[C@H](S(=O)(=O)c3cn[nH]c3)[C@H]2[C@H](O)C1	11.1
CCO[C@H]1CC[C@H]2CNC[C@@H](S(=O)(=O)c3cn[nH]c3)[C@@H]2[C@@H](O)C1	8.9
CCO[C@H]1CC[C@H]2CNC[C@H](S(=O)(=O)c3cn[nH]c3)[C@@H]2[C@@H](O)C1	0.0

**C6H9NO2S (±0.8 kJ/mol)**

isomer	relative enthalpy (kJ/mol)
C=CCC(=O)O/N=C\SC	2.2
C=CCC(=O)O/N=C/SC	0.0

**C2H5NO3S (±1.4 kJ/mol)**

isomer	relative enthalpy (kJ/mol)
C[C@H](S)O[N+](=O)[O-]	376.2
CS(=O)(=O)/C=N/O	230.6
C[S@](=O)NC(=O)O	0.0